Vibrations of O/C=C/c1ccncc1, C7H7NO, calculated (isolated molecules, harmonic)

Vibrational wavenumbers, cm⁻¹: 34, 138, 155, 285, 371, 383, 412, 465, 542, 633, 678, 749, 808, 854, 875, 880, 964, 979, 1003, 1008, 1090, 1110, 1135, 1207, 1244, 1268, 1292, 1343, 1366, 1413, 1448, 1533, 1598, 1646, 1710, 3145, 3170, 3173, 3191, 3200, 3220, 3817
Zero-point energy: 332 kJ/mol
Entropy at 298.15 K (vibrations below 60 cm^-1 counted as 60): 365.8 J/(mol K)
Rotational constants (GHz): 5.423, 0.867, 0.748